## Calculated geometry (gas phase, Å, at the energy minimum)

16
C4H6BrN5
C -1.6203 -0.5094 0.6042
H 0.1897 -2.7925 -0.9629
H 2.0442 1.3163 0.3587
Br 1.7718 1.2708 -2.1033
N 0.6754 -1.1220 0.0289
N 0.2725 -2.4727 -0.0054
C -0.0812 1.1737 0.0730
H 1.2352 2.8082 -0.2159
H 1.3770 -0.8520 -0.6469
N -2.2611 1.7046 0.6251
N -1.0425 2.0740 0.2735
H -1.9243 -1.5316 0.7650
N -2.5474 0.4255 0.7978
H 0.9772 -3.0243 0.4610
C -0.3225 -0.1955 0.2133
C 1.2562 1.7268 -0.2661

Structure: NNc1cnnnc1CBr

31
C8H9N7O4S3
N -1.1326 0.4777 -0.7410
C 2.8085 -0.0800 1.0813
C 1.0667 0.2052 -2.1742
H -1.3662 3.5374 2.1010
N -2.1511 -4.0190 -1.7947
N -2.8148 -0.5487 0.4292
S 2.5769 -1.7273 0.7675
H 3.2766 0.2660 1.9871
N -1.5864 -2.7967 -2.1947
H 1.8535 3.9774 1.6540
H -1.4432 -4.6148 -1.3831
C -1.0041 -0.5741 -1.5107
S 2.0824 2.4033 -0.0532
O 1.5212 1.0065 -2.9236
N -2.0356 0.4844 0.2353
C 1.8895 2.8895 1.6646
C 1.6901 -0.2217 -0.8923
O 0.4509 0.9078 2.5379
H -3.3568 -2.4620 -0.1052
H -1.3482 2.0859 1.1947
N -0.8121 2.8432 1.6243
N 1.7852 -1.5170 -0.6503
O 0.4325 3.0820 3.7531
H -2.5334 -4.4779 -2.6083
H -0.7021 -2.8131 -2.6808
S 0.4241 2.3363 2.5327
C -1.7689 -1.7328 -1.3648
C -2.6979 -1.6406 -0.3370
O -0.0796 -0.5156 -2.5068
H 2.7274 2.5775 2.2865
C 2.2474 0.6611 0.0716

Structure: NNc1cnnnc1OC(=O)c1nscc1SCS(N)(=O)=O

12
C3H5N3O
H -1.4565 -2.1548 0.4163
O 1.3972 1.1782 1.0620
N -1.0439 -1.9416 -0.4814
H -0.0619 -2.2027 -0.4454
N -1.1681 -0.5533 -0.7025
H 0.8515 -0.7874 1.5513
C 0.9405 2.0117 0.1175
H 1.3889 2.9875 0.0677
N 0.0062 1.5370 -0.6366
H -1.3248 -0.3537 -1.6771
C -0.1899 0.2538 -0.1521
C 0.6607 0.0252 0.8801

Structure: NNc1cocn1

11
C2H4N4O
C 0.5216 0.0842 -0.1205
H -2.2679 0.1181 -0.4690
C 0.6618 -0.9968 0.6824
H -0.5200 1.4152 -1.1708
N -0.4853 1.0303 -0.2371
N 2.4657 -0.7450 -0.5582
N 1.6670 0.1861 -0.8668
N -1.7223 0.5563 0.2639
O 1.8719 -1.5311 0.4324
H -2.2359 1.3470 0.6222
H 0.0434 -1.4642 1.4216

Structure: NNc1conn1

14
C2H4N6O2
N 0.7703 1.9105 1.9937
C 0.3629 0.9910 0.9541
H -1.5111 1.8404 0.5027
N -0.8115 1.1368 0.3459
N 0.5131 -1.5936 -1.2143
N -0.5161 -2.2542 -1.9135
N -0.9580 0.1520 -0.5747
N 1.0398 -0.0338 0.5090
H 1.1625 -2.2262 -0.7792
O 1.8425 1.7284 2.5289
C 0.1858 -0.5167 -0.4376
H -0.6721 -1.7489 -2.7752
O -0.0308 2.8087 2.2395
H -1.3772 -2.1943 -1.3793

Structure: NNc1n[nH]c([N+](=O)[O-])n1

39
C13H16F3N7
C -1.2433 -0.4667 -0.1923
H -0.9302 -4.9694 1.5784
F 1.0243 3.7743 1.6948
H -1.0997 -1.1978 4.0516
H 3.5921 1.3369 -2.2141
N -0.9749 -0.8631 1.0962
F -0.1776 5.1514 0.5693
C 0.0942 1.6318 -0.0944
N -1.5375 -3.6100 -1.9694
C -1.4235 -1.3479 -1.2176
H -0.1342 -3.3714 2.7748
C -1.0779 -4.5408 0.5973
C 2.1890 2.2760 -1.0707
H 2.7285 2.3241 -0.1166
H 1.6918 4.4021 -0.8102
N -0.6609 -2.5215 2.6703
N -0.2584 -1.5485 3.6105
H 0.9263 3.6006 -2.1884
C 1.2471 3.4710 -1.1548
H 0.1187 -0.7625 3.0883
C 1.2006 1.1229 -1.0163
C -0.9054 -2.1379 1.3709
C -1.2750 -5.3568 -0.4921
H 1.6343 0.1926 -0.6527
C -0.0387 3.8544 0.8467
C -1.3525 -2.7376 -0.9402
H 0.8107 0.9500 -2.0227
H -1.5510 1.2567 -1.4178
F -1.0969 3.4566 1.5556
H -1.2709 -6.4330 -0.4056
H 0.3532 1.4149 0.9444
N 0.0921 3.1010 -0.3147
N 3.0638 2.1995 -2.2306
N -1.4926 -4.8946 -1.7449
C -1.1012 -3.1627 0.3754
C -1.2713 1.0190 -0.3915
H -2.0119 1.4582 0.2769
H -1.6224 -1.0225 -2.2277
H 3.7415 2.9507 -2.2161

Structure: NNc1nc(C[C@H]2C[C@@H](N)CN2C(F)(F)F)cc2nnccc12